## Geometry, computed (isolated molecules, Å, at the energy minimum)

### CC(=O)/C=C\c1cnc(O)nc1C(F)(F)F, C9H7F3N2O2

Rotational constants (GHz): 0.677, 0.418, 0.287

23
CC(=O)/C=C\c1cnc(O)nc1C(F)(F)F
C 0.141 -3.391 1.920
C 0.354 -2.149 1.096
O 1.309 -1.420 1.276
C -0.696 -1.881 0.077
C -0.881 -0.748 -0.620
C -0.018 0.441 -0.660
C 1.362 0.357 -0.869
N 2.149 1.421 -0.952
C 1.548 2.602 -0.811
O 2.322 3.687 -0.858
N 0.254 2.828 -0.639
C -0.507 1.744 -0.578
C -1.995 2.003 -0.406
F -2.485 1.300 0.622
F -2.269 3.276 -0.199
F -2.662 1.611 -1.504
H -0.838 -3.361 2.399
H 0.921 -3.474 2.669
H 0.155 -4.267 1.270
H -1.444 -2.656 -0.035
H -1.779 -0.691 -1.224
H 1.835 -0.606 -0.990
H 3.224 3.373 -0.984

### O=C(CF)NCC(F)(F)F, C4H5F4NO

Rotational constants (GHz): 2.496, 0.712, 0.633

15
O=C(CF)NCC(F)(F)F
O -1.324 -1.183 1.014
C -0.280 -0.568 1.096
C 0.709 -0.902 2.190
F 1.830 -0.089 2.138
N 0.089 0.440 0.269
C -0.732 0.825 -0.843
C -0.137 0.367 -2.155
F -0.913 0.743 -3.174
F 0.003 -0.955 -2.207
F 1.076 0.906 -2.349
H 0.225 -0.770 3.154
H 1.022 -1.937 2.073
H 0.988 0.866 0.411
H -1.705 0.353 -0.726
H -0.852 1.905 -0.892

### C=CC/C(CC(C)C)=N\O, C8H15NO

Rotational constants (GHz): 1.577, 0.940, 0.717

25
C=CC/C(CC(C)C)=N\O
C 1.698 2.367 -0.195
C 1.255 1.701 0.869
C -0.200 1.497 1.184
C -0.559 0.037 1.287
C -1.274 -0.634 0.156
C -0.453 -0.684 -1.138
C -1.307 -1.240 -2.269
C 0.807 -1.516 -0.951
N -0.278 -0.693 2.300
O 0.405 0.048 3.289
H 2.756 2.493 -0.377
H 1.014 2.808 -0.909
H 1.956 1.268 1.571
H -0.813 1.964 0.413
H -0.430 1.968 2.141
H -2.206 -0.093 -0.032
H -1.534 -1.649 0.462
H -0.157 0.337 -1.398
H -0.743 -1.280 -3.201
H -2.195 -0.631 -2.436
H -1.635 -2.255 -2.033
H 1.438 -1.119 -0.157
H 0.545 -2.543 -0.688
H 1.393 -1.541 -1.870
H 0.518 -0.607 3.981

### CNc1nnc2c(c1/C(=C\C=N/O)[N+](=O)[O-])[C@@H](NO)C2, C10H12N6O4

Rotational constants (GHz): 0.428, 0.285, 0.221

32
CNc1nnc2c(c1/C(=C\C=N/O)[N+](=O)[O-])[C@@H](NO)C2
C -0.891 0.086 -3.714
N -0.185 0.181 -2.449
C -0.781 -0.260 -1.297
N -1.895 -0.985 -1.459
N -2.569 -1.497 -0.408
C -2.056 -1.228 0.766
C -0.887 -0.511 1.005
C -0.180 0.027 -0.029
C 1.056 0.806 0.133
C 2.286 0.481 -0.288
C 2.553 -0.759 -0.991
N 3.698 -1.121 -1.448
O 4.680 -0.166 -1.214
N 0.909 2.096 0.847
O 1.909 2.642 1.272
O -0.229 2.543 0.937
C -0.992 -0.692 2.506
N -0.947 0.531 3.272
O -2.061 1.346 2.895
C -2.364 -1.444 2.233
H -1.075 -0.956 -3.955
H -0.262 0.526 -4.483
H -1.854 0.598 -3.688
H 0.425 0.972 -2.340
H 3.104 1.155 -0.085
H 1.758 -1.470 -1.165
H 5.462 -0.576 -1.589
H -0.222 -1.350 2.912
H -1.124 0.320 4.247
H -1.637 2.063 2.411
H -3.224 -0.882 2.588
H -2.407 -2.475 2.579

### OCCOB(O)c1cc(Br)nc(NO)c1, C7H10BBrN2O4

Rotational constants (GHz): 0.663, 0.203, 0.158

25
OCCOB(O)c1cc(Br)nc(NO)c1
O 2.105 -3.341 -1.023
C 3.010 -2.415 -0.423
C 2.321 -1.771 0.755
O 1.411 -0.744 0.395
B 0.138 -0.992 -0.042
O -0.327 -2.197 -0.439
C -0.844 0.236 -0.071
C -2.151 0.090 -0.571
C -2.970 1.198 -0.562
Br -4.740 1.053 -1.213
N -2.615 2.399 -0.117
C -1.375 2.535 0.340
N -1.003 3.819 0.730
O -2.095 4.704 0.877
C -0.452 1.482 0.386
H 2.412 -3.569 -1.901
H 3.311 -1.645 -1.135
H 3.897 -2.942 -0.067
H 1.814 -2.544 1.337
H 3.074 -1.305 1.387
H 0.378 -2.840 -0.601
H -2.502 -0.859 -0.946
H -0.505 3.820 1.610
H -2.839 4.181 0.528
H 0.547 1.646 0.766

### C#CC[SiH2]COC(C)=O, C6H10O2Si

Rotational constants (GHz): 2.625, 0.746, 0.726

19
C#CC[SiH2]COC(C)=O
C -2.336 -2.412 -1.526
C -1.353 -2.375 -0.827
C -0.201 -2.249 0.053
Si -0.465 -0.806 1.230
C -1.004 0.777 0.335
O -0.005 1.825 0.279
C 1.171 1.452 -0.230
C 2.154 2.581 -0.262
O 1.400 0.320 -0.589
H -3.189 -2.472 -2.154
H -0.068 -3.164 0.632
H 0.705 -2.074 -0.526
H -1.582 -1.179 2.126
H 0.729 -0.542 2.055
H -1.842 1.244 0.846
H -1.318 0.532 -0.681
H 2.672 2.612 0.695
H 2.882 2.399 -1.046
H 1.651 3.531 -0.411